Effects of one substituent (calculated, isolated molecules, 298.15 K, ±0.5 kcal/mol):

Bond dissociation enthalpy

substituent: molecule | product | bond dissociation enthalpy (kcal/mol)
acetamido: CC(=O)NCCCCCc1ccccc1 | CC(=O)NCC[CH]CCc1ccccc1 + [H] | 95.7
acetyl: CC(=O)CCCCCc1ccccc1 | CC(=O)CC[CH]CCc1ccccc1 + [H] | 96.7
methylsulfonyl: CS(=O)(=O)CCCCCc1ccccc1 | CS(=O)(=O)CC[CH]CCc1ccccc1 + [H] | 97.2
benzyl: c1ccc(CCCCCCc2ccccc2)cc1 | [CH](CCCc1ccccc1)CCc1ccccc1 + [H] | 97.3
methylthio: CSCCCCCc1ccccc1 | CSCC[CH]CCc1ccccc1 + [H] | 97.4
phenyl: c1ccc(CCCCCc2ccccc2)cc1 | [CH](CCc1ccccc1)CCc1ccccc1 + [H] | 97.4
hydroxymethyl: OCCCCCCc1ccccc1 | OCCC[CH]CCc1ccccc1 + [H] | 97.6
cyclopropyl: c1ccc(CCCCCC2CC2)cc1 | [CH](CCc1ccccc1)CCC1CC1 + [H] | 97.8
cyano: N#CCCCCCc1ccccc1 | N#CCC[CH]CCc1ccccc1 + [H] | 97.9
aminomethyl: NCCCCCCc1ccccc1 | NCCC[CH]CCc1ccccc1 + [H] | 97.9
isopropyl: CC(C)CCCCCc1ccccc1 | CC(C)CC[CH]CCc1ccccc1 + [H] | 98.1
vinyl: C=CCCCCCc1ccccc1 | C=CCC[CH]CCc1ccccc1 + [H] | 98.2
hydroxy: OCCCCCc1ccccc1 | OCC[CH]CCc1ccccc1 + [H] | 98.2
methylperoxy: COOCCCCCc1ccccc1 | COOCC[CH]CCc1ccccc1 + [H] | 98.4
nitro: O=[N+]([O-])CCCCCc1ccccc1 | O=[N+]([O-])CC[CH]CCc1ccccc1 + [H] | 98.4
ethynyl: C#CCCCCCc1ccccc1 | C#CCC[CH]CCc1ccccc1 + [H] | 98.5
methoxycarbonyl: COC(=O)CCCCCc1ccccc1 | COC(=O)CC[CH]CCc1ccccc1 + [H] | 98.5
fluoro: FCCCCCc1ccccc1 | FCC[CH]CCc1ccccc1 + [H] | 98.6
dimethylamino: CN(C)CCCCCc1ccccc1 | CN(C)CC[CH]CCc1ccccc1 + [H] | 98.7
carboxy: O=C(O)CCCCCc1ccccc1 | O=C(O)CC[CH]CCc1ccccc1 + [H] | 98.8
chloro: ClCCCCCc1ccccc1 | ClCC[CH]CCc1ccccc1 + [H] | 98.8
methyl: CCCCCCc1ccccc1 | CCC[CH]CCc1ccccc1 + [H] | 98.9
H: CCCCCc1ccccc1 | CC[CH]CCc1ccccc1 + [H] | 98.9
hydroperoxy: OOCCCCCc1ccccc1 | OOCC[CH]CCc1ccccc1 + [H] | 99.0
tert-butyl: CC(C)(C)CCCCCc1ccccc1 | CC(C)(C)CC[CH]CCc1ccccc1 + [H] | 99.0
mercapto: SCCCCCc1ccccc1 | SCC[CH]CCc1ccccc1 + [H] | 99.0
ethyl: CCCCCCCc1ccccc1 | CCCC[CH]CCc1ccccc1 + [H] | 99.0
amino: NCCCCCc1ccccc1 | NCC[CH]CCc1ccccc1 + [H] | 99.0
acetoxy: CC(=O)OCCCCCc1ccccc1 | CC(=O)OCC[CH]CCc1ccccc1 + [H] | 99.1
phosphonooxy: O=P(O)(O)OCCCCCc1ccccc1 | O=P(O)(O)OCC[CH]CCc1ccccc1 + [H] | 99.1
trifluoromethyl: FC(F)(F)CCCCCc1ccccc1 | FC(F)(F)CC[CH]CCc1ccccc1 + [H] | 99.3
carbamoyl: NC(=O)CCCCCc1ccccc1 | NC(=O)CC[CH]CCc1ccccc1 + [H] | 99.4
methoxy: COCCCCCc1ccccc1 | COCC[CH]CCc1ccccc1 + [H] | 99.4
formyl: O=CCCCCCc1ccccc1 | O=CCC[CH]CCc1ccccc1 + [H] | 99.4
bromo: BrCCCCCc1ccccc1 | BrCC[CH]CCc1ccccc1 + [H] | 99.5

carbamoyl: NCc1ccc(C(N)=O)cc1 | NCc1c[c]c(C(N)=O)cc1 + [H] | 110.4
4-fluorophenyl: NCc1ccc(-c2ccc(F)cc2)cc1 | NCc1c[c]c(-c2ccc(F)cc2)cc1 + [H] | 112.1
4-methylphenyl: Cc1ccc(-c2ccc(CN)cc2)cc1 | Cc1ccc(-c2[c]cc(CN)cc2)cc1 + [H] | 112.1
methoxy: COc1ccc(CN)cc1 | COc1[c]cc(CN)cc1 + [H] | 112.2
4-nitrophenyl: NCc1ccc(-c2ccc([N+](=O)[O-])cc2)cc1 | NCc1c[c]c(-c2ccc([N+](=O)[O-])cc2)cc1 + [H] | 112.3
2-oxopropyl: CC(=O)Cc1ccc(CN)cc1 | CC(=O)Cc1[c]cc(CN)cc1 + [H] | 112.3
benzyl: NCc1ccc(Cc2ccccc2)cc1 | NCc1c[c]c(Cc2ccccc2)cc1 + [H] | 112.4
H: aminomethylbenzene, NCc1ccccc1 | NCc1c[c]ccc1 + [H] | 112.5
mercapto: NCc1ccc(S)cc1 | NCc1c[c]c(S)cc1 + [H] | 112.5
amino: NCc1ccc(N)cc1 | NCc1c[c]c(N)cc1 + [H] | 113.0
nitro: NCc1ccc([N+](=O)[O-])cc1 | NCc1c[c]c([N+](=O)[O-])cc1 + [H] | 115.2

Proton affinity

substituent: molecule | product | proton affinity (kcal/mol)
nitro: N#Cc1cccc(C(=O)NC[N+](=O)[O-])c1 | N#Cc1cccc(C(=[OH+])NC[N+](=O)[O-])c1 | 198.1
cyano: N#CCNC(=O)c1cccc(C#N)c1 | N#CCNC(=[OH+])c1cccc(C#N)c1 | 198.5
fluoro: N#Cc1cccc(C(=O)NCF)c1 | N#Cc1cccc(C(=[OH+])NCF)c1 | 200.7
trifluoromethyl: N#Cc1cccc(C(=O)NCC(F)(F)F)c1 | N#Cc1cccc(C(=[OH+])NCC(F)(F)F)c1 | 201.5
chloro: N#Cc1cccc(C(=O)NCCl)c1 | N#Cc1cccc(C(=[OH+])NCCl)c1 | 201.9
bromo: N#Cc1cccc(C(=O)NCBr)c1 | N#Cc1cccc(C(=[OH+])NCBr)c1 | 202.2
hydroxy: N#Cc1cccc(C(=O)NCO)c1 | N#Cc1cccc(C(=[OH+])NCO)c1 | 203.4
mercapto: N#Cc1cccc(C(=O)NCS)c1 | N#Cc1cccc(C(=[OH+])NCS)c1 | 205.5
methoxy: COCNC(=O)c1cccc(C#N)c1 | COCNC(=[OH+])c1cccc(C#N)c1 | 206.7
ethynyl: C#CCNC(=O)c1cccc(C#N)c1 | C#CCNC(=[OH+])c1cccc(C#N)c1 | 207.1
formyl: N#Cc1cccc(C(=O)NCC=O)c1 | N#Cc1cccc(C(=[OH+])NCC=O)c1 | 207.3
methylsulfonyl: CS(=O)(=O)CNC(=O)c1cccc(C#N)c1 | CS(=O)(=O)CNC(=[OH+])c1cccc(C#N)c1 | 207.5
methylthio: CSCNC(=O)c1cccc(C#N)c1 | CSCNC(=[OH+])c1cccc(C#N)c1 | 207.7
carboxy: N#Cc1cccc(C(=O)NCC(=O)O)c1 | N#Cc1cccc(C(=[OH+])NCC(=O)O)c1 | 207.9
H: CNC(=O)c1cccc(C#N)c1 | CNC(=[OH+])c1cccc(C#N)c1 | 209.0
vinyl: C=CCNC(=O)c1cccc(C#N)c1 | C=CCNC(=[OH+])c1cccc(C#N)c1 | 210.2
amino: N#Cc1cccc(C(=O)NCN)c1 | N#Cc1cccc(C(=[OH+])NCN)c1 | 210.3
methyl: CCNC(=O)c1cccc(C#N)c1 | CCNC(=[OH+])c1cccc(C#N)c1 | 210.3
ethyl: CCCNC(=O)c1cccc(C#N)c1 | CCCNC(=[OH+])c1cccc(C#N)c1 | 211.1
acetyl: CC(=O)CNC(=O)c1cccc(C#N)c1 | CC(=O)CNC(=[OH+])c1cccc(C#N)c1 | 211.6
isopropyl: CC(C)CNC(=O)c1cccc(C#N)c1 | CC(C)CNC(=[OH+])c1cccc(C#N)c1 | 211.6
cyclopropyl: N#Cc1cccc(C(=O)NCC2CC2)c1 | N#Cc1cccc(C(=[OH+])NCC2CC2)c1 | 212.2
tert-butyl: CC(C)(C)CNC(=O)c1cccc(C#N)c1 | CC(C)(C)CNC(=[OH+])c1cccc(C#N)c1 | 212.3
hydroxymethyl: N#Cc1cccc(C(=O)NCCO)c1 | N#Cc1cccc(C(=[OH+])NCCO)c1 | 212.7
methoxycarbonyl: COC(=O)CNC(=O)c1cccc(C#N)c1 | COC(=O)CNC(=[OH+])c1cccc(C#N)c1 | 213.1
phenyl: N#Cc1cccc(C(=O)NCc2ccccc2)c1 | N#Cc1cccc(C(=[OH+])NCc2ccccc2)c1 | 213.6
acetoxy: CC(=O)OCNC(=O)c1cccc(C#N)c1 | CC(=O)OCNC(=[OH+])c1cccc(C#N)c1 | 213.7
aminomethyl: N#Cc1cccc(C(=O)NCCN)c1 | N#Cc1cccc(C(=[OH+])NCCN)c1 | 215.6
carbamoyl: N#Cc1cccc(C(=O)NCC(N)=O)c1 | N#Cc1cccc(C(=[OH+])NCC(N)=O)c1 | 216.1
acetamido: CC(=O)NCNC(=O)c1cccc(C#N)c1 | CC(=O)NCNC(=[OH+])c1cccc(C#N)c1 | 220.2